# Conformers, computed (isolated molecules, atoms numbered as in the SMILES, hydrogens last, ±0.1 kcal/mol)

## OC[C@]12CCCC[C@@H]3CNC[C@@]31CCCC2

conformer: shape | ΔE (kcal/mol)
1: H17-O1-C2-C3 -76°; O1-C2-C3-C4 -168°; C2 on C3 equatorial; C4 on C3 axial; C11 on C12 axial; C8 on C12 equatorial; hydrogen bond O1-H···N10 1.90 Å | 0.00
2: H17-O1-C2-C3 70°; O1-C2-C3-C4 82°; C2 on C3 equatorial; C4 on C3 axial; C11 on C12 axial; C8 on C12 equatorial; hydrogen bond O1-H···N10 1.92 Å | 0.54
3: H17-O1-C2-C3 78°; O1-C2-C3-C4 74°; C2 on C3 equatorial; C4 on C3 axial; C11 on C12 axial; C8 on C12 equatorial; hydrogen bond O1-H···N10 1.86 Å | 2.61
4: H17-O1-C2-C3 -175°; O1-C2-C3-C4 -52°; C2 on C3 equatorial; C4 on C3 axial; C11 on C12 axial; C8 on C12 equatorial | 3.12
5: H17-O1-C2-C3 -175°; O1-C2-C3-C4 -54°; C2 on C3 equatorial; C4 on C3 axial; C11 on C12 axial; C8 on C12 equatorial | 4.89

## OC[C@]12CCCNCC[C@@H]1CN[C@H](CCCc1ccccn1)C2

1: H24-O1-C2-C3 33°; O1-C2-C3-C4 42°; N12-C13-C14-C15 166°; C13-C14-C15-C16 -179°; C14-C15-C16-C17 -67°; hydrogen bond O1-H···N7 1.75 Å | 0.00
2: H24-O1-C2-C3 34°; O1-C2-C3-C4 42°; N12-C13-C14-C15 60°; C13-C14-C15-C16 178°; C14-C15-C16-C17 -62°; hydrogen bond O1-H···N7 1.75 Å | 0.25
3: H24-O1-C2-C3 -16°; O1-C2-C3-C4 -161°; N12-C13-C14-C15 179°; C13-C14-C15-C16 -178°; C14-C15-C16-C17 -177°; hydrogen bond O1-H···N12 1.80 Å | 0.66
4: H24-O1-C2-C3 33°; O1-C2-C3-C4 42°; N12-C13-C14-C15 177°; C13-C14-C15-C16 -61°; C14-C15-C16-C17 -175°; hydrogen bond O1-H···N7 1.75 Å | 1.47
5: H24-O1-C2-C3 -47°; O1-C2-C3-C4 94°; N12-C13-C14-C15 58°; C13-C14-C15-C16 70°; C14-C15-C16-C17 -70°; hydrogen bond O1-H···N7 1.73 Å | 3.30

## OC[C@]12CCCNCC[C@@H]1CN[C@@H](CCCc1ccccn1)C2

1: H24-O1-C2-C3 -32°; O1-C2-C3-C4 81°; N12-C13-C14-C15 -57°; C13-C14-C15-C16 -56°; C14-C15-C16-C17 -56°; C2 on C3 axial; C4 on C3 equatorial; C9 on C10 equatorial; C14 on C13 equatorial; hydrogen bond O1-H···N7 1.86 Å | 0.00
2: H24-O1-C2-C3 -32°; O1-C2-C3-C4 80°; N12-C13-C14-C15 -61°; C13-C14-C15-C16 125°; C14-C15-C16-C17 -66°; C2 on C3 axial; C4 on C3 equatorial; C9 on C10 equatorial; C14 on C13 equatorial; hydrogen bond O1-H···N7 1.86 Å | 1.56
3: H24-O1-C2-C3 69°; O1-C2-C3-C4 -66°; N12-C13-C14-C15 180°; C13-C14-C15-C16 50°; C14-C15-C16-C17 55°; C2 on C3 axial; C4 on C3 equatorial; C9 on C10 equatorial; C14 on C13 equatorial | 2.70
4: H24-O1-C2-C3 62°; O1-C2-C3-C4 -60°; N12-C13-C14-C15 -60°; C13-C14-C15-C16 -53°; C14-C15-C16-C17 -50°; C2 on C3 axial; C4 on C3 equatorial; C9 on C10 equatorial; C14 on C13 equatorial | 2.89
5: H24-O1-C2-C3 -76°; O1-C2-C3-C4 -61°; N12-C13-C14-C15 -177°; C13-C14-C15-C16 -99°; C14-C15-C16-C17 175°; C2 on C3 axial; C4 on C3 equatorial; C9 on C10 equatorial; C14 on C13 equatorial | 3.25

## OC[C@]12CCCS[C@@H]1CCCS2

1: H13-O1-C2-C3 -51°; O1-C2-C3-C4 -55°; C2 on C3 axial; S12 on C3 equatorial; C9 on C8 equatorial; C2 on C3 axial; C4 on C3 equatorial; S7 on C8 equatorial | 0.00
2: H13-O1-C2-C3 66°; O1-C2-C3-C4 -157°; C2 on C3 axial; S12 on C3 equatorial; C9 on C8 equatorial; C2 on C3 axial; C4 on C3 equatorial; S7 on C8 equatorial | 2.65
3: H13-O1-C2-C3 -174°; O1-C2-C3-C4 -43°; C2 on C3 axial; S12 on C3 equatorial; C9 on C8 equatorial; C2 on C3 axial; C4 on C3 equatorial; S7 on C8 equatorial | 3.57
4: H13-O1-C2-C3 77°; O1-C2-C3-C4 -48°; C2 on C3 axial; S12 on C3 equatorial; C9 on C8 equatorial; C2 on C3 axial; C4 on C3 equatorial; S7 on C8 equatorial | 4.08
5: H13-O1-C2-C3 59°; O1-C2-C3-C4 56° | 5.37